# Calculated bonds broken and formed (isolated molecules, 298.15 K, bond dissociation enthalpies in kcal/mol, ±0.5 kcal/mol)

COC(=O)c1nc(SC)cs1 + N -> CON + CSc1csc(C=O)n1: ΔH 59.2 kcal/mol
  broken: O-C in COC(=O)c1nc(SC)cs1 99.8, N-H in N 107.2
  formed: O-N in CON 55.3, C-H in CSc1csc(C=O)n1 92.5

CP(C)CC(F)CCl + O -> CP(C)CO + FCCCl: ΔH 18.9 kcal/mol
  broken: C-C in CP(C)CC(F)CCl 85.5, O-H in O 118.6
  formed: C-O in CP(C)CO 86.8, C-H in FCCCl 98.4